Enthalpies of homolysis, calculated (gas phase, 298.15 K, machine-learned potential, ±0.4 kcal/mol)

CC(S)CCN

bond  radicals formed      enthalpy of homolysis (kcal/mol)
C-C   [CH3] + NCC[CH]S     83.5
C-S   C[CH]CCN + [SH]      74.3
C-C   C[CH]S + [CH2]CN     84.0
C-C   [CH2]C(C)S + [CH2]N  81.6
C-N   [CH2]CC(C)S + [NH2]  85.9
C-H   [CH2]C(S)CCN + [H]   101.0
C-H   C[C](S)CCN + [H]     92.8
S-H   CC([S])CCN + [H]     87.4
C-H   CC(S)[CH]CN + [H]    98.5
C-H   CC(S)C[CH]N + [H]    92.3
N-H   CC(S)CC[NH] + [H]    99.1

CC(S)CF

bond  radicals formed    enthalpy of homolysis (kcal/mol)
C-C   [CH3] + FC[CH]S    84.5
C-S   C[CH]CF + [SH]     74.7
C-C   C[CH]S + [CH2]F    86.2
C-F   [CH2]C(C)S + [F]   112.3
C-H   [CH2]C(S)CF + [H]  101.4
C-H   C[C](S)CF + [H]    93.5
S-H   CC([S])CF + [H]    88.0
C-H   CC(S)[CH]F + [H]   99.9

CC(S)CN(C)C

bond  radicals formed        enthalpy of homolysis (kcal/mol)
C-C   [CH3] + CN(C)C[CH]S    82.4
C-S   C[CH]CN(C)C + [SH]     74.9
C-C   C[CH]S + [CH2]N(C)C    76.3
C-N   [CH2]C(C)S + C[N]C     79.6
C-N   C[N]CC(C)S + [CH3]     78.1
C-H   [CH2]C(S)CN(C)C + [H]  101.8
C-H   C[C](S)CN(C)C + [H]    91.2
S-H   CC([S])CN(C)C + [H]    88.3
C-H   CC(S)[CH]N(C)C + [H]   91.5
C-H   [CH2]N(C)CC(C)S + [H]  92.9